## Proton affinity by substituent (computed, gas phase, 298.15 K, machine-learned potential, ±3 kJ/mol)

{"substituent": "trifluoromethyl", "molecule": "FC(F)(F)c1ccc2ccc(C3CC3)cc2n1", "product": "FC(F)(F)c1ccc2ccc(C3CC3)cc2[nH+]1", "proton_affinity_kj_per_mol": 933.5}
{"substituent": "chloro", "molecule": "Clc1ccc2ccc(C3CC3)cc2n1", "product": "Clc1ccc2ccc(C3CC3)cc2[nH+]1", "proton_affinity_kj_per_mol": 944.1}
{"substituent": "acetoxy", "molecule": "CC(=O)Oc1ccc2ccc(C3CC3)cc2n1", "product": "CC(=O)Oc1ccc2ccc(C3CC3)cc2[nH+]1", "proton_affinity_kj_per_mol": 977.5}
{"substituent": "cyclopropyl", "molecule": "c1cc2ccc(C3CC3)nc2cc1C1CC1", "product": "c1cc2ccc(C3CC3)[nH+]c2cc1C1CC1", "proton_affinity_kj_per_mol": 986.8}
{"substituent": "tert-butyl", "molecule": "CC(C)(C)c1ccc2ccc(C3CC3)cc2n1", "product": "CC(C)(C)c1ccc2ccc(C3CC3)cc2[nH+]1", "proton_affinity_kj_per_mol": 996.3}